Conformers of O=[N+]([O-])CC[C@H](Br)c1ccc(Cl)cc1, computed (gas phase, atoms numbered as in the SMILES, hydrogens last, from a machine-learned potential, ±0.1 kcal/mol)

| conformer | shape | energy above the lowest (kcal/mol) |
| --- | --- | --- |
| 1 | O1-N2-C4-C5 -100°; N2-C4-C5-C6 66°; C4-C5-C6-Br7 -176°; C5-C6-C8-C9 -116° | 0.00 |
| 2 | O1-N2-C4-C5 -79°; N2-C4-C5-C6 -67°; C4-C5-C6-Br7 -66°; C5-C6-C8-C9 53° | 0.53 |
| 3 | O1-N2-C4-C5 130°; N2-C4-C5-C6 -80°; C4-C5-C6-Br7 -175°; C5-C6-C8-C9 56° | 1.20 |
| 4 | O1-N2-C4-C5 -82°; N2-C4-C5-C6 -174°; C4-C5-C6-Br7 -61°; C5-C6-C8-C9 -120° | 1.21 |
| 5 | O1-N2-C4-C5 -101°; N2-C4-C5-C6 180°; C4-C5-C6-Br7 -176°; C5-C6-C8-C9 -124° | 1.34 |